Proton affinities (calculated, gas phase, 298.15 K, from a machine-learned potential, ±2 kJ/mol)

CC(=O)Oc1ccc(N)nc1

ion formed: atom | proton affinity (kJ/mol)
CC(=O)Oc1ccc(N)[nH+]c1: N | 948.3
CC(=O)Oc1ccc([NH3+])nc1: N | 876.9
CC(=O)[OH+]c1ccc(N)nc1: O | 760.0

NCc1cc2cccc([N+](=O)[O-])c2[nH]1

[NH3+]Cc1cc2cccc([N+](=O)[O-])c2[nH]1: N | 889.8

CC(C)COB(O)O

CC(C)C[OH+]B(O)O: O | 808.7
CC(C)COB(O)[OH2+]: O | 768.8